**Computed bond strengths of NCc1cscc1C(F)(F)F (isolated molecules, 298.15 K, ±2 kJ/mol)**

bond: radicals formed | bond dissociation enthalpy (kJ/mol)
C-N: amino radical, [NH2] + [CH2]c1cscc1C(F)(F)F | 310
C-C: [CH2]N + FC(F)(F)c1[c]csc1 | 417
C-C: NCc1[c]csc1 + F[C](F)F | 473
C-F: NCc1cscc1[C](F)F + fluorine atom, [F] | 505
N-H: [NH]Cc1cscc1C(F)(F)F + hydrogen atom, [H] | 423
C-H: N[CH]c1cscc1C(F)(F)F + hydrogen atom, [H] | 350
C-H: NCc1[c]scc1C(F)(F)F + hydrogen atom, [H] | 494
C-H: NCc1cs[c]c1C(F)(F)F + hydrogen atom, [H] | 498